Deprotonation enthalpies, computed (gas phase, 298.15 K, machine-learned potential, ±2 kJ/mol)

C=Cc1cccnc1S(C)(=O)=O:

ion formed	atom	deprotonation enthalpy (kJ/mol)
C=Cc1cccnc1S([CH2-])(=O)=O	C	1522

CCCOC(=O)C(O)C(C)C:

ion formed	atom	deprotonation enthalpy (kJ/mol)
CCCOC(=O)C([O-])C(C)C	O	1543
CCCOC(=O)[C-](O)C(C)C	C	1547

CSCC(=O)OC(=O)Cc1ccncc1:

ion formed	atom	deprotonation enthalpy (kJ/mol)
CSCC(=O)OC(=O)[CH-]c1ccncc1	C	1385
CS[CH-]C(=O)OC(=O)Cc1ccncc1	C	1436

CS(=O)(=O)CC(=C=O)c1ccc(N)cc1:

ion formed	atom	deprotonation enthalpy (kJ/mol)
CS(=O)(=O)[CH-]C(=C=O)c1ccc(N)cc1	C	1474
CS(=O)(=O)CC(=C=O)c1ccc([NH-])cc1	N	1474

C#CCNC(=O)C(C)C=C:

ion formed	atom	deprotonation enthalpy (kJ/mol)
C#CC[N-]C(=O)C(C)C=C	N	1473
C#CCNC(=O)[C-](C)C=C	C	1492
[C-]#CCNC(=O)C(C)C=C	C	1549

CSc1ccc2nc(C(F)(F)F)[nH]c2c1:

ion formed	atom	deprotonation enthalpy (kJ/mol)
CSc1ccc2nc(C(F)(F)F)[n-]c2c1	N	1359

COC(=O)COc1cccc(C=O)c1:

ion formed	atom	deprotonation enthalpy (kJ/mol)
COC(=O)[CH-]Oc1cccc(C=O)c1	C	1497